Calculated vibrations (gas phase, harmonic)

C[P@@]([C@H](S)C(N)=O)[C@@]1(Br)CCCC[C@@H]([Si](C)(C)C)C[C@H]1C(C)(C)C, C18H37BrNOPSSi

Harmonic vibrations (cm^-1): 12, 19, 33, 49, 55, 60, 76, 90, 107, 117, 124, 136, 150, 155, 156, 164, 178, 178, 183, 193, 200, 208, 214, 227, 233, 240, 247, 256, 260, 264, 282, 290, 298, 315, 318, 326, 333, 370, 384, 395, 404, 405, 408, 416, 432, 474, 493, 511, 522, 541, 591, 609, 620, 640, 666, 676, 691, 697, 698, 716, 734, 742, 760, 770, 786, 819, 848, 855, 860, 867, 875, 880, 893, 899, 911, 918, 922, 948, 954, 961, 962, 976, 1009, 1028, 1039, 1059, 1074, 1076, 1103, 1114, 1119, 1148, 1158, 1164, 1208, 1217, 1235, 1247, 1256, 1268, 1279, 1287, 1288, 1295, 1300, 1306, 1316, 1326, 1348, 1366, 1372, 1378, 1387, 1392, 1394, 1400, 1403, 1406, 1434, 1457, 1459, 1460, 1461, 1470, 1471, 1471, 1476, 1478, 1486, 1490, 1492, 1493, 1496, 1511, 1514, 1514, 1525, 1530, 1636, 1760, 2675, 3001, 3013, 3022, 3023, 3024, 3026, 3027, 3030, 3031, 3035, 3037, 3039, 3052, 3054, 3072, 3077, 3081, 3087, 3099, 3099, 3100, 3104, 3105, 3105, 3106, 3107, 3109, 3113, 3113, 3119, 3124, 3130, 3134, 3148, 3581, 3712
Zero-point energy: 1379 kJ/mol
Entropy at 298.15 K (vibrations below 60 cm^-1 counted as 60): 813.6 J/(mol K)
Rotational constants (GHz): 0.240, 0.109, 0.100

C[P@@]([C@H](S)C(N)=O)[C@@]1(Br)CCCC[C@H]([Si](C)(C)C)C[C@@H]1C(C)(C)C, C18H37BrNOPSSi

Harmonic vibrations (cm^-1): 24, 34, 39, 45, 56, 64, 82, 93, 97, 115, 127, 129, 144, 151, 154, 161, 164, 175, 179, 187, 207, 208, 215, 230, 233, 238, 245, 248, 255, 264, 274, 280, 293, 300, 314, 325, 337, 353, 373, 376, 400, 410, 421, 425, 452, 475, 481, 519, 535, 563, 593, 610, 614, 626, 671, 676, 697, 699, 714, 730, 741, 757, 766, 781, 788, 818, 833, 852, 859, 864, 866, 874, 880, 885, 901, 924, 938, 946, 954, 956, 961, 964, 1005, 1024, 1042, 1049, 1067, 1079, 1087, 1114, 1118, 1154, 1161, 1166, 1195, 1216, 1231, 1246, 1249, 1261, 1279, 1286, 1287, 1288, 1295, 1306, 1319, 1324, 1342, 1362, 1374, 1379, 1386, 1390, 1399, 1401, 1404, 1407, 1432, 1458, 1459, 1460, 1460, 1464, 1469, 1471, 1477, 1478, 1484, 1488, 1492, 1495, 1503, 1507, 1511, 1518, 1534, 1550, 1636, 1762, 2676, 2987, 2998, 3015, 3019, 3022, 3024, 3025, 3025, 3029, 3032, 3033, 3045, 3045, 3051, 3061, 3078, 3090, 3096, 3100, 3102, 3104, 3104, 3105, 3105, 3107, 3108, 3114, 3118, 3121, 3128, 3130, 3140, 3153, 3176, 3576, 3708
Zero-point energy: 1379 kJ/mol
Entropy at 298.15 K (vibrations below 60 cm^-1 counted as 60): 816.4 J/(mol K)
Rotational constants (GHz): 0.290, 0.102, 0.096

CP(C)/C(=C\COC(=O)[C@@H]1CCS1)c1ccncc1, C14H18NO2PS

Harmonic vibrations (cm^-1): 13, 24, 30, 49, 62, 72, 82, 106, 118, 151, 164, 202, 212, 222, 231, 253, 259, 270, 321, 327, 340, 384, 421, 472, 514, 565, 578, 585, 654, 666, 679, 685, 694, 724, 733, 763, 785, 823, 834, 840, 875, 884, 890, 894, 903, 939, 949, 974, 981, 992, 1003, 1006, 1015, 1022, 1035, 1091, 1102, 1115, 1148, 1159, 1226, 1240, 1249, 1252, 1264, 1287, 1300, 1312, 1313, 1327, 1340, 1344, 1352, 1399, 1438, 1466, 1469, 1477, 1481, 1485, 1498, 1501, 1525, 1590, 1638, 1680, 1783, 3028, 3029, 3081, 3089, 3089, 3114, 3117, 3123, 3127, 3130, 3138, 3140, 3156, 3158, 3170, 3171, 3194, 3196
Zero-point energy: 780 kJ/mol
Entropy at 298.15 K (vibrations below 60 cm^-1 counted as 60): 611.9 J/(mol K)
Rotational constants (GHz): 0.481, 0.200, 0.166

CP(C)/C(=N/[C@H]1CC[C@@H](CO)CC1)c1ccc2ccccc2c1, C20H26NOP

Harmonic vibrations (cm^-1): 25, 26, 32, 36, 52, 66, 82, 118, 124, 132, 173, 180, 182, 197, 202, 228, 230, 252, 266, 286, 306, 319, 359, 381, 392, 402, 422, 454, 481, 493, 504, 520, 521, 539, 612, 630, 638, 680, 686, 691, 738, 755, 780, 783, 797, 804, 822, 831, 839, 855, 874, 887, 910, 917, 920, 950, 955, 967, 971, 972, 981, 984, 996, 997, 1020, 1038, 1060, 1080, 1093, 1102, 1113, 1145, 1149, 1159, 1173, 1177, 1196, 1213, 1225, 1234, 1262, 1275, 1286, 1290, 1297, 1314, 1327, 1332, 1339, 1356, 1373, 1376, 1385, 1390, 1391, 1392, 1408, 1416, 1456, 1460, 1461, 1466, 1475, 1476, 1486, 1493, 1497, 1501, 1508, 1531, 1543, 1615, 1639, 1646, 1676, 2995, 3002, 3021, 3024, 3028, 3030, 3036, 3037, 3041, 3054, 3064, 3076, 3083, 3100, 3116, 3125, 3131, 3145, 3168, 3174, 3175, 3178, 3193, 3194, 3206, 3859
Zero-point energy: 1099 kJ/mol
Entropy at 298.15 K (vibrations below 60 cm^-1 counted as 60): 660.5 J/(mol K)
Rotational constants (GHz): 0.288, 0.149, 0.111

CP(C)/C(=N\[C@H]1CC[C@H](CO)CC1)c1ccc2ccccc2c1, C20H26NOP

Harmonic vibrations (cm^-1): 20, 30, 33, 44, 64, 76, 100, 121, 134, 146, 171, 185, 196, 219, 222, 229, 236, 251, 271, 277, 296, 306, 358, 381, 402, 414, 432, 442, 471, 482, 512, 519, 524, 559, 561, 613, 621, 663, 685, 693, 719, 757, 779, 782, 792, 802, 812, 835, 845, 868, 874, 889, 908, 917, 919, 943, 948, 967, 971, 974, 986, 995, 997, 1008, 1032, 1038, 1066, 1078, 1088, 1116, 1132, 1146, 1150, 1159, 1173, 1174, 1201, 1217, 1233, 1245, 1274, 1279, 1283, 1291, 1312, 1319, 1333, 1336, 1340, 1352, 1376, 1381, 1387, 1388, 1393, 1404, 1412, 1417, 1427, 1465, 1466, 1468, 1476, 1482, 1486, 1492, 1497, 1504, 1508, 1512, 1545, 1617, 1642, 1643, 1677, 2968, 2992, 2998, 3000, 3022, 3032, 3033, 3035, 3037, 3061, 3065, 3081, 3088, 3091, 3115, 3117, 3144, 3146, 3167, 3173, 3177, 3179, 3185, 3192, 3205, 3851
Zero-point energy: 1100 kJ/mol
Entropy at 298.15 K (vibrations below 60 cm^-1 counted as 60): 654.3 J/(mol K)
Rotational constants (GHz): 0.482, 0.099, 0.090

CP(C)/C(=N\O)N(N)c1ccc2c(c1)OCC2, C11H16N3O2P

Harmonic vibrations (cm^-1): 32, 53, 54, 78, 112, 137, 160, 174, 207, 218, 222, 237, 244, 261, 272, 294, 303, 316, 341, 365, 406, 413, 466, 500, 558, 584, 636, 655, 667, 684, 692, 720, 726, 794, 807, 828, 848, 870, 880, 887, 923, 943, 948, 971, 976, 980, 1018, 1032, 1083, 1092, 1136, 1187, 1210, 1233, 1239, 1253, 1287, 1298, 1312, 1330, 1336, 1346, 1370, 1389, 1396, 1461, 1470, 1474, 1477, 1490, 1494, 1524, 1533, 1623, 1642, 1668, 1690, 3036, 3037, 3046, 3049, 3111, 3117, 3119, 3140, 3148, 3169, 3184, 3199, 3226, 3426, 3538, 3848
Zero-point energy: 699 kJ/mol
Entropy at 298.15 K (vibrations below 60 cm^-1 counted as 60): 555.1 J/(mol K)
Rotational constants (GHz): 0.953, 0.233, 0.219